**Bonds broken and formed, computed (isolated molecules, 298.15 K, bond dissociation enthalpies in kJ/mol, from a machine-learned potential, ±2 kJ/mol)**

CC(=O)OCCC(CC=O)C(F)(F)F + OO → O + CC(=O)OCCC(CC(=O)O)C(F)(F)F; broken H-C in CC(=O)OCCC(CC=O)C(F)(F)F 376, O-O in OO 210; formed H-O in O 496, C-O in CC(=O)OCCC(CC(=O)O)C(F)(F)F 460; ΔH 586 - 956 = -370 kJ/mol

CC(CCF)C(N)=O + F → FCCF + CCC(N)=O; broken C-C in CC(CCF)C(N)=O 354, F-H in F 570; formed C-F in FCCF 469, C-H in CCC(N)=O 392; ΔH 924 - 861 = 63 kJ/mol